Distorted molecules: calculated positions (bohr), displacements from the relaxed shape (bohr), forces (hartree/bohr, ±0.00018) and work on the way back, half of force times distance (hartree); atoms in the order of the SMILES, hydrogens last

CC(=O)O[C@H](C[SiH3])[C@H]1CO1

atom x y z dx dy dz Fx Fy Fz work
C1 -1.452 -2.214 6.764 0.056 -0.216 0.389 0.0876 0.1058 -0.0932 0.0271
C2 -1.680 -1.503 3.631 0.197 0.049 0.029 -0.1927 -0.1355 0.0242 0.0219
O3 -3.880 -2.604 2.299 -0.242 -0.310 -0.065 0.1314 0.0725 0.0707 0.0294
O4 0.046 -0.330 2.630 -0.008 -0.124 -0.007 0.0544 0.0488 0.0156 0.0033
C5 -0.179 0.425 0.230 -0.082 0.080 0.260 0.1306 -0.0100 -0.1273 0.0223
C6 1.166 -1.874 -1.553 0.344 0.029 0.010 -0.1627 0.0352 -0.0020 0.0275
Si7 0.917 -1.639 -4.956 0.247 -0.166 0.124 -0.0318 0.0190 -0.0329 0.0075
C8 1.610 2.851 -0.487 0.111 0.203 -0.081 0.1285 -0.3624 0.1883 0.0373
C9 1.197 4.348 -2.203 0.399 -0.203 0.078 -0.1200 0.2343 -0.3429 0.0611
O10 0.694 4.857 0.134 0.294 -0.127 -0.219 -0.1011 0.1945 0.1618 0.0449
H11 0.537 -3.168 6.621 0.382 0.009 -0.033 -0.0490 0.0048 0.0229 0.0097
H12 -1.253 -0.044 7.468 -0.077 0.168 0.134 -0.0005 -0.0567 -0.0045 0.0050
H13 -3.284 -2.784 6.924 -0.124 0.151 -0.217 -0.0381 -0.0388 0.0230 0.0031
H14 -1.881 0.769 -0.608 0.177 -0.018 -0.127 -0.0565 0.0062 -0.0021 0.0049
H15 2.825 -2.309 -1.044 0.064 0.049 -0.030 0.1288 -0.0280 0.0498 -0.0027
H16 -0.116 -3.468 -1.170 0.233 0.065 -0.083 0.0061 -0.0018 0.0043 -0.0005
H17 0.824 -4.058 -6.480 -0.353 -0.142 -0.157 0.0113 0.0091 0.0105 0.0035
H18 2.401 0.485 -5.905 -0.159 0.100 0.051 0.0174 -0.0042 -0.0065 0.0018
H19 -1.557 -0.441 -5.638 0.308 0.128 0.180 -0.0016 -0.0070 0.0060 0.0002
H20 3.609 2.632 -0.045 0.131 0.186 -0.140 0.0042 -0.0181 0.0115 0.0022
H21 -0.787 4.204 -3.392 0.122 -0.093 -0.011 0.0512 -0.0045 0.0199 -0.0032
H22 2.187 6.229 -2.998 -0.074 0.537 0.141 0.0025 -0.0631 0.0030 0.0168

Sum of the work: 0.3232 hartree. Energy above the relaxed shape: 0.3249 hartree

N#CCc1cccc(F)c1

atom x y z dx dy dz Fx Fy Fz work
N1 -1.624 6.905 1.048 0.130 0.102 0.212 -0.0485 -0.1394 -0.0816 0.0189
C2 -2.245 4.907 -0.115 -0.075 0.035 -0.020 0.0588 0.1323 0.0728 0.0006
C3 -2.430 2.406 -1.394 0.255 -0.011 -0.123 -0.0506 -0.0189 0.3432 0.0275
C4 -0.683 0.526 -0.271 0.099 0.087 0.213 0.0299 0.0067 -0.0304 0.0015
C5 1.741 0.194 -1.432 0.242 -0.008 0.339 -0.1230 0.1553 -0.1060 0.0335
C6 3.182 -1.637 -1.037 -0.073 -0.034 -0.009 0.1368 -0.0522 -0.0321 0.0040
C7 2.723 -3.059 0.947 -0.036 0.134 -0.057 0.0204 -0.0900 0.0923 0.0090
C8 0.544 -2.805 2.385 0.062 0.110 0.129 0.0044 0.0735 -0.0963 0.0020
F9 0.064 -4.410 4.011 0.091 0.024 -0.209 -0.0217 -0.0669 0.0836 0.0105
C10 -1.354 -0.988 1.668 -0.055 0.148 0.110 0.1636 -0.0383 -0.0517 0.0102
H11 -4.588 1.821 -0.795 0.001 -0.018 -0.049 0.0483 0.0077 -0.0100 -0.0002
H12 -2.653 2.571 -2.982 0.003 -0.098 0.332 -0.0199 0.0287 -0.3148 0.0537
H13 1.977 1.409 -3.335 0.072 -0.021 0.018 -0.0009 -0.0234 0.0488 -0.0007
H14 4.993 -1.791 -2.159 -0.029 -0.010 -0.122 -0.0245 -0.0046 0.0151 0.0005
H15 4.183 -4.535 1.621 0.096 0.080 0.005 -0.0300 0.0223 -0.0129 0.0006
H16 -2.855 -0.942 2.576 0.193 0.054 -0.030 -0.1432 0.0072 0.0800 0.0148

Sum of the work: 0.1864 hartree. Energy above the relaxed shape: 0.1728 hartree

NC[C@H](F)Cc1ccc(F)cc1

atom x y z dx dy dz Fx Fy Fz work
N1 0.692 -3.729 5.428 0.039 -0.004 0.021 -0.0394 -0.0109 -0.0283 0.0010
C2 0.342 -1.454 3.922 0.009 -0.001 0.026 -0.0104 -0.0380 -0.0455 0.0006
C3 2.570 -0.781 2.264 -0.017 -0.034 -0.015 0.0043 0.0097 0.0210 0.0004
F4 4.649 -0.467 3.932 -0.011 -0.039 0.046 -0.0043 -0.0007 -0.0088 0.0002
C5 2.268 1.630 0.796 0.018 -0.054 0.007 -0.0104 0.0277 0.0063 0.0008
C6 0.276 1.479 -1.266 0.006 0.041 -0.031 0.0272 -0.0227 0.0072 0.0005
C7 0.867 0.069 -3.422 0.070 -0.067 0.044 -0.0953 0.0294 -0.0277 0.0049
C8 -1.094 -0.192 -5.359 -0.066 -0.021 -0.029 0.0427 0.0042 0.0408 0.0020
C9 -3.425 0.859 -4.952 -0.028 0.006 -0.022 -0.0003 0.0058 0.0093 0.0001
F10 -5.213 0.605 -6.708 -0.039 0.032 0.013 -0.0058 -0.0018 -0.0081 0.0000
C11 -4.023 2.206 -2.787 -0.025 0.045 -0.036 0.0484 -0.0154 0.0160 0.0012
C12 -2.112 2.432 -0.894 0.032 -0.009 0.016 -0.0311 -0.0004 -0.0370 0.0008
H13 2.234 -3.590 6.381 -0.028 0.002 -0.049 0.0409 0.0056 0.0278 0.0012
H14 0.887 -5.320 4.354 0.052 -0.063 0.074 -0.0037 0.0093 0.0008 0.0004
H15 -0.030 0.048 5.123 0.035 -0.080 -0.042 -0.0080 0.0305 0.0241 0.0019
H16 -1.329 -1.684 2.599 -0.018 0.002 -0.077 0.0159 0.0009 0.0184 0.0009
H17 3.047 -2.301 1.022 -0.023 0.005 0.012 0.0041 -0.0130 -0.0078 0.0001
H18 1.791 3.204 2.126 0.041 0.010 0.024 0.0026 -0.0131 -0.0082 0.0001
H19 4.076 2.144 -0.017 0.006 -0.026 0.028 0.0043 -0.0013 -0.0025 0.0000
H20 2.632 -0.580 -3.829 -0.035 0.060 -0.065 0.0465 -0.0192 -0.0055 0.0012
H21 -0.659 -1.167 -7.052 -0.025 0.002 0.014 0.0000 -0.0072 -0.0131 0.0001
H22 -5.854 2.895 -2.555 0.017 -0.041 -0.039 -0.0249 0.0123 0.0050 0.0006
H23 -2.549 3.429 0.780 0.037 -0.032 -0.027 -0.0031 0.0086 0.0157 0.0004

Sum of the work: 0.0194 hartree. Energy above the relaxed shape: 0.0193 hartree

CC(=O)N/C=C(/C1CC1)P(C)C

atom x y z dx dy dz Fx Fy Fz work
C1 -6.401 4.605 -3.010 0.064 0.090 -0.050 -0.0315 -0.1106 0.0182 0.0064
C2 -5.455 2.928 -0.845 0.022 -0.102 -0.106 -0.0256 0.0386 0.0834 0.0067
O3 -6.734 2.861 1.266 -0.037 0.146 0.085 0.0492 -0.0108 -0.0823 0.0052
N4 -2.971 2.129 -1.013 0.101 0.023 0.021 -0.0358 -0.0005 0.0009 0.0018
C5 -1.844 0.755 0.982 0.005 0.003 0.131 -0.0067 0.0117 -0.0335 0.0022
C6 0.454 -0.185 0.720 -0.047 0.015 0.054 0.0391 -0.0116 0.0051 0.0009
C7 1.610 -1.697 2.892 -0.009 -0.023 0.108 -0.0175 0.0012 -0.0566 0.0030
C8 1.306 -4.631 2.978 -0.118 -0.110 0.159 -0.0367 -0.0063 -0.1293 0.0078
C9 0.087 -3.105 4.631 0.083 -0.131 -0.095 -0.1002 0.0501 0.0710 0.0108
P10 2.312 0.613 -2.267 0.002 0.201 -0.063 -0.0012 -0.0405 0.0235 0.0048
C11 3.611 -2.723 -2.893 -0.017 -0.008 0.018 -0.0048 0.0441 -0.0593 0.0007
C12 5.181 1.934 -0.847 0.041 0.008 0.033 -0.0070 0.0155 -0.0185 0.0004
H13 -6.328 6.427 -2.653 -0.008 -0.094 -0.130 0.0110 0.0869 0.0225 0.0056
H14 -5.493 4.080 -4.653 -0.065 -0.059 0.043 0.0214 -0.0039 -0.0393 0.0014
H15 -8.385 4.082 -3.220 0.065 0.019 0.003 0.0002 0.0029 -0.0016 0.0000
H16 -2.150 2.257 -2.761 -0.012 -0.147 -0.097 0.0004 -0.0037 0.0166 0.0005
H17 -2.993 0.493 2.604 -0.001 -0.040 0.075 -0.0104 0.0020 0.0087 -0.0003
H18 3.298 -1.006 3.576 -0.094 -0.064 0.079 0.0356 0.0114 0.0123 0.0016
H19 2.858 -5.547 3.401 -0.186 0.049 -0.044 0.0721 -0.0493 0.0236 0.0084
H20 0.187 -5.397 1.282 -0.145 -0.014 -0.045 0.0207 0.0101 0.0298 0.0022
H21 0.543 -3.083 6.537 -0.126 -0.107 -0.116 0.0145 -0.0002 0.0336 0.0029
H22 -1.966 -2.836 4.507 0.057 0.035 -0.016 0.0076 -0.0056 -0.0039 -0.0001
H23 4.519 -3.450 -1.324 -0.059 0.089 -0.043 0.0138 -0.0162 0.0341 0.0019
H24 5.098 -2.456 -4.450 0.120 0.062 0.003 -0.0219 -0.0058 0.0197 0.0015
H25 2.098 -3.932 -3.623 -0.031 0.049 -0.096 0.0050 0.0015 0.0038 0.0002
H26 6.044 0.756 0.519 -0.031 0.010 -0.009 0.0119 -0.0185 0.0087 0.0003
H27 6.453 2.395 -2.436 -0.013 0.092 -0.026 -0.0018 -0.0018 0.0116 0.0002
H28 4.692 3.636 0.171 0.074 -0.085 0.193 -0.0017 0.0094 -0.0027 0.0007

Sum of the work: 0.0776 hartree. Energy above the relaxed shape: 0.0749 hartree

CC[C@H](Br)CCc1ccc(C#N)cc1

atom x y z dx dy dz Fx Fy Fz work
C1 3.942 1.702 -5.743 -0.009 0.074 0.063 0.0035 -0.0412 -0.0591 0.0034
C2 4.697 0.744 -3.318 0.074 0.186 -0.091 -0.0624 -0.0950 0.0466 0.0133
C3 2.798 1.291 -1.218 -0.008 0.003 -0.083 0.0378 0.0111 0.0318 0.0015
Br4 2.898 4.979 -0.560 0.000 0.007 0.072 -0.0012 0.0008 0.0007 0.0000
C5 3.384 -0.130 1.317 -0.011 -0.109 -0.029 -0.0107 0.1507 0.0177 0.0084
C6 1.508 0.533 3.501 -0.001 0.048 0.021 -0.0123 -0.0754 -0.0035 0.0018
C7 -1.241 -0.264 2.751 -0.102 0.006 -0.029 0.0622 -0.0382 0.0131 0.0035
C8 -1.768 -2.929 2.582 0.059 -0.112 -0.139 -0.0164 0.0360 0.0160 0.0036
C9 -4.230 -3.600 1.980 0.005 -0.050 -0.021 -0.0046 0.0529 -0.0132 0.0012
C10 -6.171 -1.790 1.241 -0.162 -0.073 -0.082 0.1793 0.0745 0.0514 0.0193
C11 -8.416 -2.504 0.648 0.090 -0.044 0.072 -0.2095 -0.0686 -0.0710 0.0105
N12 -10.474 -3.209 -0.085 0.048 -0.147 -0.060 0.0816 0.0287 0.0326 0.0011
C13 -5.373 0.892 1.300 -0.022 0.056 -0.075 0.0261 -0.1033 0.0180 0.0039
C14 -2.949 1.510 2.095 -0.018 -0.031 -0.005 -0.0349 0.0205 -0.0142 0.0000
H15 4.095 3.635 -5.819 0.012 -0.044 -0.003 -0.0015 0.0480 -0.0031 0.0011
H16 5.234 0.938 -7.257 0.014 0.045 -0.007 -0.0145 0.0077 0.0130 0.0000
H17 2.007 1.084 -6.221 -0.018 -0.028 0.111 0.0085 0.0058 0.0014 0.0001
H18 6.450 1.127 -2.625 -0.082 0.006 0.058 0.0532 0.0178 0.0113 0.0018
H19 4.576 -1.541 -3.254 -0.034 -0.033 0.061 0.0070 0.0453 -0.0095 0.0012
H20 0.922 1.009 -1.707 0.061 0.074 0.001 -0.0346 -0.0075 -0.0162 0.0013
H21 5.245 0.552 1.843 -0.047 0.041 -0.115 0.0057 -0.0072 0.0043 0.0005
H22 3.369 -1.881 0.877 -0.060 0.170 -0.071 0.0010 -0.1267 -0.0232 0.0100
H23 2.074 -0.586 5.283 -0.035 -0.007 0.141 -0.0074 0.0170 -0.0272 0.0018
H24 1.545 2.433 3.923 -0.012 -0.049 -0.054 0.0031 0.0421 0.0086 0.0013
H25 -0.400 -4.276 3.365 0.062 -0.034 0.107 -0.0069 0.0042 -0.0108 0.0009
H26 -4.762 -5.448 1.934 -0.002 0.077 -0.032 -0.0131 -0.0511 0.0010 0.0020
H27 -6.584 2.232 0.757 0.148 -0.013 -0.095 -0.0481 0.0504 -0.0195 0.0030
H28 -2.558 3.512 2.109 -0.141 -0.007 -0.020 0.0090 0.0005 0.0032 0.0007

Sum of the work: 0.0969 hartree. Energy above the relaxed shape: 0.0929 hartree